**Geometry, computed (gas phase, Å, at the energy minimum)**

20
C5H12N2O
H -1.7844 0.3432 -0.5349
C -0.0821 0.5090 0.7233
C 0.0477 1.9842 0.6713
H 2.6167 1.8479 -0.6565
H 0.6781 2.4483 1.4206
N 0.6969 1.1434 -0.3312
H -2.8841 -2.2875 0.2586
C -1.3318 -0.1905 0.3083
H -1.7817 -3.2261 -0.7716
H 2.1999 -1.0160 -0.3114
C -2.1150 -2.2243 -0.5177
H 2.4082 -0.2529 -1.7232
N 2.6538 -0.2198 -0.7422
O -0.9908 -1.5081 -0.0641
C 2.1435 0.9974 -0.1677
H -0.7713 2.5907 0.3113
H 2.4173 1.0211 0.8952
H -2.0544 -0.2111 1.1345
H -2.5502 -1.7537 -1.4043
H 0.4838 0.0048 1.5018

Structure: COC[C@@H]1C[N@@]1CN

20
C5H12N2O
H 0.3546 1.5502 1.1703
C -0.8812 -1.0235 0.2393
H 3.0694 -1.4391 0.0372
H -2.0335 2.0558 -0.4129
O 1.3763 -0.4151 0.6532
N -0.4180 2.1387 0.8821
H -2.9459 -1.3781 -0.5438
H 0.5642 -0.4156 -1.2436
H 0.8299 -2.0101 -0.5358
C 0.5112 -0.9851 -0.3099
H 3.3167 0.0476 0.9804
H -1.0049 -1.6991 1.0759
C -1.1790 1.4453 -0.1233
C -2.0310 -0.8200 -0.6789
H -0.5498 1.3237 -1.0107
H 2.8196 0.1494 -0.7227
C 2.7145 -0.4184 0.2066
H -0.9983 2.2870 1.6972
H -1.7908 -0.5629 -1.7058
N -1.7241 0.1692 0.3454

Structure: COC[C@@H]1C[N@]1CN